**Geometry (calculated, gas phase, Å, at the energy minimum)**

33
C12H11BClF5O3
C 1.3731 3.0251 1.7021
C 1.6904 -2.0227 1.4706
C -0.5260 -2.1860 -0.2661
H 2.7337 3.2688 -0.0162
B -1.7575 -2.1511 -1.2475
H -2.3368 -3.9858 -1.0926
C 1.6279 1.4076 0.2769
H -0.2341 1.4397 1.5270
F 0.2272 3.6517 -0.8318
C 1.2751 -0.8976 0.7579
C 2.5170 2.5556 0.7739
C 0.3997 2.0964 0.9351
H -0.1541 -0.1217 -0.6482
H 2.5413 -1.9443 2.1316
O -1.9756 -0.9132 -1.8282
H 1.1296 4.0838 1.6862
O 2.0073 0.2327 0.9674
C -2.9966 -0.6352 -2.6806
F -1.3845 3.5838 0.5968
H 3.4399 2.2314 1.2455
H 1.3264 -4.0987 1.8590
F -2.9324 -1.4043 -3.7847
F -1.1467 1.9939 -0.8391
C 1.0148 -3.2180 1.3177
H 1.5812 1.2252 -0.7974
C -0.4772 2.8323 -0.0342
H -2.9441 0.4088 -2.9734
C -0.0786 -3.2887 0.4587
O -2.5751 -3.1734 -1.5477
F -4.1905 -0.8678 -2.1018
Cl -0.8619 -4.8467 0.3478
H 1.5023 2.7008 2.7301
C 0.1848 -0.9825 -0.0948
SMILES: OB(OC(F)F)c1cc(O[C@@H]2CC[C@H]2C(F)(F)F)ccc1Cl

23
C7H6BClFN3O4
H 1.2174 1.0879 -2.7125
C 2.5471 0.5421 0.9852
C 4.0418 1.6057 -0.2142
O 0.4709 0.6830 -2.2660
Cl -1.0577 -2.1971 -1.6075
C 2.0388 0.7628 -0.2595
N -2.0503 -1.6013 1.5572
H -1.5086 0.4381 -2.2504
N -4.2752 -1.1768 1.4952
O -2.0999 0.2101 -1.5207
O -0.2511 -0.1745 -0.1803
C 3.8640 1.0934 1.0249
C -1.4337 -0.6625 -0.6988
H -4.1818 -0.2876 -0.3614
C -2.3568 -1.0059 0.4261
H 4.5692 1.1103 1.8339
O 2.9937 1.4382 -1.0166
N -3.6704 -0.7489 0.3693
H 2.0273 0.0354 1.7796
H -3.3946 -2.1192 3.1473
C -3.2591 -1.6813 2.1748
B 0.7146 0.4148 -0.9506
F 5.0547 2.2333 -0.7550
SMILES: OB(O[C@@](O)(Cl)c1ncn[nH]1)c1ccc(F)o1

28
C7H8BClF3N3O4S
C 1.2259 -2.2203 -2.7449
C -1.7241 2.4051 3.1685
Cl 2.6447 0.0207 -0.8732
B -0.2372 0.3545 -0.6593
O 0.1403 -1.3794 -2.3606
S -1.1807 2.5739 4.7513
C 0.1783 -1.1655 -0.9510
N 1.9127 -2.5311 -1.5003
C 1.6217 -1.4961 -0.5925
N 0.4419 2.5397 4.2981
C -0.6234 2.3265 2.3613
H -1.8314 2.4649 -0.5618
N 0.5641 2.4076 3.0250
H -0.3918 0.7232 -2.5349
F -0.7171 -3.3763 -0.7629
H 0.1727 2.7353 0.4248
H 1.7984 -1.7512 0.4444
C -0.8047 -2.1367 -0.2852
H 2.8939 -2.7412 -1.6018
O -0.3265 0.7647 0.6216
O -1.8741 2.4947 0.3993
H -2.7571 2.3748 2.8704
C -0.6210 2.1398 0.8799
F -0.6097 -2.1910 1.0332
O -0.5222 1.1805 -1.6972
F -2.0607 -1.7230 -0.4963
H 0.8405 -3.1290 -3.2036
H 1.8465 -1.6651 -3.4524
SMILES: OB(O[C@@H](O)c1csnn1)[C@@]1(C(F)(F)F)OCN[C@H]1Cl